Computed positions (bohr), a relaxed molecule. Atoms in the order of the SMILES, hydrogens last

# CC(=O)C[C@@H]1C(=O)N[C@H]1O

Bonds of each atom but hydrogen, with their lengths:
C1: C2 2.839, H11 2.062, H12 2.060, H13 2.052
C2: C1 2.839, O3 2.294, C4 2.863
O3: C2 2.294
C4: C2 2.863, C5 2.847, H14 2.068, H15 2.063
C5: C4 2.847, C6 2.901, C9 2.924, H16 2.058
C6: C5 2.901, O7 2.272, N8 2.592
O7: C6 2.272
N8: C6 2.592, C9 2.737, H17 1.902
C9: C5 2.924, N8 2.737, O10 2.634, H18 2.067
O10: C9 2.634, H19 1.820

Double bonds: C2=O3, C6=O7

19
CC(=O)C[C@@H]1C(=O)N[C@H]1O
C -5.651 -0.220 0.022
C -2.940 0.530 0.410
O -2.318 2.077 1.986
C -0.994 -0.751 -1.254
C 1.552 0.499 -1.004
C 3.871 -0.904 -2.038
O 4.447 -1.866 -4.014
N 5.055 -0.748 0.263
C 2.906 0.319 1.581
O 3.491 2.584 2.791
H -6.276 0.449 -1.826
H -5.834 -2.272 0.015
H -6.831 0.599 1.487
H -0.909 -2.740 -0.693
H -1.647 -0.750 -3.211
H 1.507 2.459 -1.629
H 6.653 -1.553 0.907
H 2.018 -1.008 2.893
H 1.899 3.291 3.317